Calculated torsional profiles (gas phase, the rest relaxed at each angle, atoms numbered as in the SMILES, hydrogens last, ±0.1 kcal/mol)

CC(C)[C@@H]1C=CC=CC1=O

| C1-C2-C4-C5 angle (degrees) | energy (kcal/mol) |
| --- | --- |
| -120 | 4.3 |
| -60 | 1.4 |
| 0 | 4.1 |
| 60 | 0.0 |
| 120 | 7.1 |
| 180 | 1.5 |

N#CCC(N)=O

| C2-C3-C4-N5 angle (degrees) | energy (kcal/mol) |
| --- | --- |
| -120 | 3.6 |
| -60 | 1.8 |
| 0 | 0.0 |
| 60 | 1.8 |
| 120 | 3.6 |
| 180 | 3.7 |

C=Cc1c[nH]c2ccccc12

| C1-C2-C3-C4 angle (degrees) | energy (kcal/mol) |
| --- | --- |
| -120 | 2.7 |
| -60 | 2.0 |
| 0 | 0.8 |
| 60 | 2.0 |
| 120 | 2.7 |
| 180 | 0.0 |